**Electron affinities of radicals, computed (gas phase, 298.15 K, machine-learned potential, ±0.8 kcal/mol)**

radical,anion,electron affinity (kcal/mol)
CC(C)(C)c1cc([S])c(S)nc1C(=O)Nc1nnc(OCCl)o1,CC(C)(C)c1cc([S-])c(S)nc1C(=O)Nc1nnc(OCCl)o1,81.7
CC(C)(C)c1cc(S)c([S])nc1C(=O)Nc1nnc(OCCl)o1,CC(C)(C)c1cc(S)c([S-])nc1C(=O)Nc1nnc(OCCl)o1,81.5
CC(C)(C)c1cc(S)c(S)nc1C(=O)[N]c1nnc(OCCl)o1,CC(C)(C)c1cc(S)c(S)nc1C(=O)[N-]c1nnc(OCCl)o1,85.0
CC(C)(C)C1=C[N]C=C1,CC(C)(C)c1cc[n-]c1,50.6
CC(C)(C)C1=C([Si](C)(C)CN)[N]C=C1,CC(C)(C)c1cc[n-]c1[Si](C)(C)CN,59.3
CC(C)(C)c1ccc(C([O])=O)c(N=CC2Cc3nnsc3C2)c1,CC(C)(C)c1ccc(C(=O)[O-])c(N=CC2Cc3nnsc3C2)c1,90.1
CC(C)(C)c1ccc([CH]C(=O)c2cnc[nH]2)cc1,CC(C)(C)c1ccc([CH-]C(=O)c2cnc[nH]2)cc1,54.9
CC(C)(C)c1ccc(CC(=O)C2=CN=C[N]2)cc1,CC(C)(C)c1ccc(CC(=O)c2cnc[n-]2)cc1,78.1
CC(C)(C)c1ccc([O])c2oc(CC(=O)c3cccnc3)nc12,CC(C)(C)c1ccc([O-])c2oc(CC(=O)c3cccnc3)nc12,62.1
CC(C)(C)c1ccc(O)c2oc([CH]C(=O)c3cccnc3)nc12,CC(C)(C)c1ccc(O)c2oc([CH-]C(=O)c3cccnc3)nc12,71.0